Enthalpies of homolysis of CC(=O)Nc1cccc(Cn2cc(CO)nc2C(F)F)c1Cl, calculated (isolated molecules, 298.15 K, from a machine-learned potential, ±0.7 kcal/mol)

bond: radicals formed | enthalpy of homolysis (kcal/mol)
C-N: [CH2]c1cccc(NC(C)=O)c1Cl + OCC1=C[N]C(C(F)F)=N1 | 70.2
C-N: acetyl radical, C[C]=O + [NH]c1cccc(Cn2cc(CO)nc2C(F)F)c1Cl | 83.4
C-O: [CH2]c1cn(Cc2cccc(NC(C)=O)c2Cl)c(C(F)F)n1 + hydroxyl radical, [OH] | 83.5
C-H: CC(=O)Nc1cccc(Cn2cc([CH]O)nc2C(F)F)c1Cl + hydrogen atom, [H] | 83.6
C-H: CC(=O)Nc1cccc([CH]n2cc(CO)nc2C(F)F)c1Cl + hydrogen atom, [H] | 87.8
C-C: methyl radical, [CH3] + O=[C]Nc1cccc(Cn2cc(CO)nc2C(F)F)c1Cl | 88.7
C-H: [CH2]C(=O)Nc1cccc(Cn2cc(CO)nc2C(F)F)c1Cl + hydrogen atom, [H] | 97.9
C-H: CC(=O)Nc1cccc(Cn2cc(CO)nc2[C](F)F)c1Cl + hydrogen atom, [H] | 98.3
C-Cl: CC(=O)Nc1[c]c(Cn2cc(CO)nc2C(F)F)ccc1 + chlorine atom, [Cl] | 98.3
N-H: CC(=O)[N]c1cccc(Cn2cc(CO)nc2C(F)F)c1Cl + hydrogen atom, [H] | 98.5
C-C: CC(=O)Nc1ccc[c]c1Cl + [CH2]n1cc(CO)nc1C(F)F | 99.2
C-C: CC(=O)Nc1cccc(Cn2c[c]nc2C(F)F)c1Cl + [CH2]O | 106.2
O-H: CC(=O)Nc1cccc(Cn2cc(C[O])nc2C(F)F)c1Cl + hydrogen atom, [H] | 107.0
C-F: CC(=O)Nc1cccc(Cn2cc(CO)nc2[CH]F)c1Cl + fluorine atom, [F] | 109.0
C-C: CC(=O)Nc1cccc(Cn2[c]nc(CO)c2)c1Cl + F[CH]F | 110.8
C-N: CC([NH])=O + OCc1cn(Cc2ccc[c]c2Cl)c(C(F)F)n1 | 112.0
C-H: CC(=O)Nc1c[c]cc(Cn2cc(CO)nc2C(F)F)c1Cl + hydrogen atom, [H] | 113.2
C-H: CC(=O)Nc1[c]ccc(Cn2cc(CO)nc2C(F)F)c1Cl + hydrogen atom, [H] | 113.3
C-H: CC(=O)Nc1cc[c]c(Cn2cc(CO)nc2C(F)F)c1Cl + hydrogen atom, [H] | 113.7
C-H: CC(=O)Nc1cccc(Cn2[c]c(CO)nc2C(F)F)c1Cl + hydrogen atom, [H] | 120.6